**Proton affinities (calculated, gas phase, 298.15 K, from a machine-learned potential, ±0.5 kcal/mol)**

COC(=O)c1ccc(C)nc1:

ion formed	atom	proton affinity (kcal/mol)
COC(=O)c1ccc(C)[nH+]c1	N	224.2
COC(=[OH+])c1ccc(C)nc1	O	200.0
C[OH+]C(=O)c1ccc(C)nc1	O	179.5

COC(=O)c1ccc(C2CC2)nc1:

ion formed	atom	proton affinity (kcal/mol)
COC(=O)c1ccc(C2CC2)[nH+]c1	N	225.5
COC(=[OH+])c1ccc(C2CC2)nc1	O	203.0

COC(=O)c1ccc(C=O)nc1:

ion formed	atom	proton affinity (kcal/mol)
COC(=O)c1ccc(C=O)[nH+]c1	N	216.8
COC(=O)c1ccc(C=[OH+])nc1	O	199.1
COC(=[OH+])c1ccc(C=O)nc1	O	192.3
C[OH+]C(=O)c1ccc(C=O)nc1	O	171.8